Heats of reaction (computed, isolated molecules, 298.15 K, machine-learned potential, ±0.6 kcal/mol):

reaction,reaction enthalpy (kcal/mol)
CC(C)C(N)C(=O)OCCl + Cl (hydrogen chloride) -> COC(=O)C(N)C(C)C + ClCl (chlorine),27.7
CC (ethane) + CCC(N)C(=O)OC -> COC(=O)C(N)C(C)C + C (methane),-4.2
CC(C)C(N)C(=O)O + CO (methanol) -> COC(=O)C(N)C(C)C + O (water),-5.0
COC(=O)C(N)(Cl)C(C)C + Cl (hydrogen chloride) -> COC(=O)C(N)C(C)C + ClCl (chlorine),33.1
CC(C)CN + COC(C)=O (methyl acetate) -> COC(=O)C(N)C(C)C + C (methane),-4.8
COC(=O)C(N)CO -> COC(=O)C(N)C=O + [H][H] (hydrogen),20.6
NC(C=O)C(=O)OCCl + Cl (hydrogen chloride) -> COC(=O)C(N)C=O + ClCl (chlorine),26.7
COC(C)=O (methyl acetate) + NCC=O -> COC(=O)C(N)C=O + C (methane),-2.6
COC(=O)C(N)(Cl)C=O + Cl (hydrogen chloride) -> COC(=O)C(N)C=O + ClCl (chlorine),30.4
COC(=O)C(N)C(O)OC -> COC(=O)C(N)C=O + CO (methanol),16.5
COC(=O)C(N)C=NO + O (water) -> COC(=O)C(N)C=O + NO (hydroxylamine),11.9
COC(=O)C(N)C(=O)O + O (water) -> COC(=O)C(N)C=O + OO (hydrogen peroxide),87.3
CN=CC(N)C(=O)OC + O (water) -> COC(=O)C(N)C=O + CN (methylamine),5.5
COC(C)=O (methyl acetate) + NCN -> COC(=O)C(N)N + C (methane),-3.7
CO (methanol) + NC(N)C(=O)O -> COC(=O)C(N)N + O (water),-3.8
NC(N)C(=O)OCCl + Cl (hydrogen chloride) -> COC(=O)C(N)N + ClCl (chlorine),27.8
COC(=O)C(N)(N)Cl + Cl (hydrogen chloride) -> COC(=O)C(N)N + ClCl (chlorine),34.3
CC(N)N + COC=O (methyl formate) -> COC(=O)C(N)N + C (methane),-7.2